## Vibrations (calculated, isolated molecules, harmonic)

### C1CCC[C@H]2S[C@@H]3CCC[C@H]3[C@@H]2CC1, C13H22S

Harmonic vibrations (cm^-1): 54, 92, 100, 130, 164, 196, 234, 246, 260, 317, 330, 356, 403, 427, 453, 469, 481, 514, 558, 633, 709, 756, 761, 808, 822, 834, 850, 863, 897, 904, 944, 953, 973, 984, 1005, 1010, 1018, 1045, 1083, 1111, 1114, 1123, 1136, 1142, 1156, 1159, 1168, 1193, 1218, 1228, 1232, 1263, 1270, 1272, 1274, 1297, 1301, 1321, 1324, 1325, 1334, 1345, 1359, 1364, 1374, 1386, 1391, 1393, 1400, 1412, 1414, 1483, 1486, 1490, 1492, 1493, 1502, 1509, 1515, 1519, 2989, 3000, 3006, 3014, 3017, 3023, 3026, 3035, 3040, 3042, 3052, 3055, 3056, 3061, 3067, 3070, 3078, 3079, 3094, 3100, 3108, 3123
Zero-point energy: 207.4 kcal/mol
Entropy at 298.15 K (vibrations below 60 cm^-1 counted as 60): 467.1 J/(mol K)
Rotational constants (GHz): 1.138, 0.414, 0.340

### C1CCC[C@H]2CC(C[C@@H]3CCCNCC3)C[C@@H]2CC1, C18H33N

Harmonic vibrations (cm^-1): 18, 28, 43, 65, 81, 101, 141, 155, 186, 206, 228, 253, 266, 275, 292, 323, 331, 345, 371, 395, 422, 435, 437, 467, 478, 493, 527, 539, 594, 661, 738, 740, 772, 786, 814, 829, 841, 854, 858, 868, 886, 898, 920, 939, 950, 960, 971, 985, 994, 1012, 1022, 1034, 1044, 1046, 1064, 1069, 1082, 1094, 1104, 1116, 1126, 1134, 1138, 1145, 1159, 1169, 1196, 1197, 1211, 1224, 1234, 1237, 1254, 1264, 1269, 1274, 1277, 1283, 1285, 1297, 1305, 1319, 1326, 1334, 1338, 1348, 1354, 1363, 1368, 1370, 1374, 1384, 1386, 1389, 1396, 1399, 1401, 1402, 1404, 1406, 1415, 1432, 1478, 1481, 1484, 1486, 1489, 1491, 1492, 1494, 1495, 1499, 1500, 1505, 1505, 1508, 1515, 2926, 2943, 2995, 2995, 3002, 3005, 3008, 3010, 3011, 3012, 3016, 3019, 3023, 3026, 3026, 3031, 3033, 3034, 3042, 3046, 3051, 3058, 3059, 3065, 3068, 3070, 3075, 3076, 3078, 3079, 3080, 3082, 3536
Zero-point energy: 307.4 kcal/mol
Entropy at 298.15 K (vibrations below 60 cm^-1 counted as 60): 575.7 J/(mol K)
Rotational constants (GHz): 0.968, 0.135, 0.130

### C1CCC[C@@H]2C[C@H](C[C@H]3CCCNCC3)C[C@@H]2CC1, C18H33N

Harmonic vibrations (cm^-1): 25, 36, 42, 72, 97, 124, 160, 162, 177, 210, 224, 251, 262, 274, 289, 329, 352, 360, 364, 382, 409, 438, 454, 455, 488, 504, 537, 562, 590, 626, 736, 742, 752, 757, 798, 827, 850, 852, 860, 865, 881, 893, 915, 921, 938, 963, 968, 973, 999, 1022, 1027, 1042, 1051, 1055, 1064, 1066, 1075, 1089, 1108, 1115, 1118, 1128, 1137, 1145, 1152, 1171, 1184, 1194, 1198, 1225, 1237, 1238, 1245, 1264, 1268, 1280, 1286, 1292, 1299, 1301, 1316, 1327, 1336, 1338, 1348, 1355, 1358, 1360, 1363, 1374, 1377, 1378, 1389, 1391, 1393, 1396, 1399, 1402, 1404, 1409, 1412, 1415, 1476, 1480, 1485, 1485, 1486, 1488, 1488, 1492, 1496, 1496, 1501, 1504, 1506, 1513, 1516, 2992, 2994, 2998, 3001, 3001, 3007, 3009, 3010, 3013, 3014, 3015, 3019, 3019, 3023, 3026, 3028, 3031, 3034, 3042, 3050, 3051, 3053, 3054, 3058, 3064, 3070, 3074, 3075, 3076, 3077, 3078, 3082, 3516
Zero-point energy: 307.5 kcal/mol
Entropy at 298.15 K (vibrations below 60 cm^-1 counted as 60): 570.7 J/(mol K)
Rotational constants (GHz): 0.947, 0.135, 0.130

### C1CCC[C@@H]2C[C@@H](C[C@H]3CCCNCC3)C[C@@H]2CC1, C18H33N

Harmonic vibrations (cm^-1): 21, 31, 42, 88, 106, 127, 150, 154, 186, 192, 220, 250, 271, 299, 315, 323, 343, 345, 374, 402, 426, 438, 447, 466, 519, 538, 567, 576, 618, 653, 748, 754, 777, 797, 807, 812, 815, 841, 853, 873, 887, 897, 904, 920, 928, 950, 968, 978, 987, 995, 1006, 1034, 1052, 1056, 1060, 1076, 1083, 1091, 1105, 1115, 1125, 1128, 1146, 1154, 1156, 1165, 1184, 1197, 1200, 1215, 1218, 1236, 1249, 1254, 1271, 1274, 1286, 1293, 1297, 1303, 1314, 1319, 1323, 1337, 1342, 1345, 1352, 1357, 1369, 1372, 1376, 1377, 1388, 1395, 1396, 1401, 1404, 1408, 1409, 1414, 1420, 1433, 1475, 1483, 1484, 1487, 1488, 1489, 1494, 1495, 1497, 1503, 1503, 1504, 1508, 1512, 1527, 2930, 2957, 2992, 2995, 2998, 3012, 3015, 3016, 3018, 3020, 3024, 3029, 3030, 3032, 3036, 3037, 3038, 3044, 3045, 3051, 3054, 3058, 3062, 3064, 3071, 3074, 3076, 3077, 3082, 3084, 3085, 3104, 3554
Zero-point energy: 308.0 kcal/mol
Entropy at 298.15 K (vibrations below 60 cm^-1 counted as 60): 565.9 J/(mol K)
Rotational constants (GHz): 0.841, 0.148, 0.145

### C1CCC[C@H]2C[C@@H]2CC1, C9H16

Harmonic vibrations (cm^-1): 106, 214, 227, 267, 282, 310, 356, 404, 431, 489, 537, 722, 762, 792, 812, 848, 872, 876, 919, 941, 977, 996, 1026, 1041, 1053, 1064, 1106, 1133, 1141, 1143, 1183, 1212, 1226, 1250, 1260, 1276, 1289, 1324, 1346, 1354, 1371, 1384, 1391, 1399, 1409, 1457, 1484, 1488, 1490, 1495, 1501, 1511, 1519, 3009, 3019, 3019, 3023, 3031, 3038, 3047, 3061, 3064, 3070, 3077, 3084, 3131, 3135, 3169, 3222
Zero-point energy: 146.8 kcal/mol
Entropy at 298.15 K (vibrations below 60 cm^-1 counted as 60): 368.4 J/(mol K)
Rotational constants (GHz): 2.061, 1.721, 1.083

### C1CCC[C@H]2C[C@H]3CNC[C@@]3(CN[C@H]3CCOS3)CCC[C@H]2CC1, C20H36N2OS

Harmonic vibrations (cm^-1): 19, 28, 36, 55, 63, 85, 92, 116, 131, 160, 165, 199, 212, 230, 240, 262, 282, 284, 297, 306, 320, 338, 352, 363, 371, 386, 422, 432, 456, 470, 479, 499, 524, 561, 569, 595, 606, 616, 644, 701, 723, 739, 744, 749, 782, 795, 828, 837, 855, 865, 877, 890, 899, 911, 912, 931, 940, 948, 969, 978, 983, 998, 1004, 1016, 1020, 1039, 1049, 1051, 1059, 1070, 1090, 1096, 1107, 1123, 1131, 1134, 1136, 1139, 1142, 1148, 1161, 1162, 1171, 1184, 1198, 1205, 1226, 1243, 1250, 1256, 1264, 1268, 1277, 1281, 1285, 1294, 1303, 1308, 1311, 1320, 1327, 1333, 1342, 1345, 1352, 1358, 1363, 1371, 1377, 1379, 1381, 1385, 1389, 1393, 1394, 1398, 1400, 1402, 1408, 1415, 1420, 1473, 1477, 1480, 1483, 1486, 1489, 1489, 1491, 1494, 1494, 1495, 1503, 1505, 1508, 1509, 1511, 1520, 2976, 2985, 2988, 3003, 3005, 3010, 3013, 3015, 3015, 3016, 3017, 3020, 3021, 3023, 3026, 3033, 3037, 3038, 3039, 3050, 3052, 3054, 3056, 3059, 3062, 3062, 3066, 3071, 3073, 3088, 3092, 3102, 3118, 3130, 3487, 3514
Zero-point energy: 345.1 kcal/mol
Entropy at 298.15 K (vibrations below 60 cm^-1 counted as 60): 654.5 J/(mol K)
Rotational constants (GHz): 0.364, 0.113, 0.107